**Bond lengths and angles of NCc1c(OCc2ncc(C(=O)O)nn2)cccc1C(F)F, computed (isolated molecules, atoms numbered as in the SMILES, hydrogens last)**

| bond | length (Å) |
| --- | --- |
| N1-C2 | 1.459 |
| C2-C3 | 1.515 |
| C3:C4 | 1.401 |
| C4-O5 | 1.367 |
| O5-C6 | 1.405 |
| C6-C7 | 1.504 |
| C7:N8 | 1.342 |
| N8:C9 | 1.321 |
| C9:C10 | 1.396 |
| C10-C11 | 1.500 |
| C11=O12 | 1.199 |
| C11-O13 | 1.331 |
| C10:N14 | 1.324 |
| N14:N15 | 1.327 |
| C4:C16 | 1.390 |
| C16:C17 | 1.391 |
| C17:C18 | 1.385 |
| C18:C19 | 1.395 |
| C19-C20 | 1.498 |
| C20-F21 | 1.361 |
| C20-F22 | 1.364 |
| C19:C3 | 1.396 |
| N15:C7 | 1.332 |

| angle | value (degrees) |
| --- | --- |
| N1-C2-C3 | 114.7 |
| C2-C3-C4 | 118.7 |
| C2-C3-C19 | 124.2 |
| C4-C3-C19 | 117.1 |
| C3-C4-O5 | 114.8 |
| C3-C4-C16 | 122.1 |
| O5-C4-C16 | 123.1 |
| C4-O5-C6 | 117.8 |
| O5-C6-C7 | 108.2 |
| C6-C7-N8 | 116.6 |
| C6-C7-N15 | 116.8 |
| N8-C7-N15 | 126.5 |
| C7-N8-C9 | 115.3 |
| N8-C9-C10 | 119.9 |